Relaxed molecules, calculated positions (Å). Atoms in the order of the SMILES, hydrogens last

CN(C)/C=C\[C@H]1C[C@@H]1C1CCC1:

Angles: C1–N2–C3 111°, C1–N2–C4 114°, C3–N2–C4 112°, N2–C4–C5 125°, C4–C5–C6 125°, C5–C6–C7 119°, C5–C6–C8 120°, C7–C6–C8 59°, C6–C7–C8 60°, C6–C8–C7 60°, C6–C8–C9 120°, C7–C8–C9 120°, C8–C9–C10 119°, C8–C9–C12 119°, C10–C9–C12 88°, C9–C10–C11 88°, C10–C11–C12 88°, C9–C12–C11 88°

atom x y z
C1 -1.416 -0.753 1.802
N2 -2.589 -0.328 1.050
C3 -3.806 -0.553 1.808
C4 -2.504 0.987 0.547
C5 -1.629 1.390 -0.384
C6 -0.673 0.510 -1.076
C7 0.008 1.003 -2.328
C8 0.807 0.831 -1.071
C9 1.806 -0.276 -0.968
C10 2.318 -0.708 0.428
C11 3.713 -0.919 -0.200
C12 3.277 0.002 -1.361
H13 -0.514 -0.582 1.222
H14 -1.496 -1.817 2.019
H15 -1.323 -0.210 2.753
H16 -3.878 -1.607 2.070
H17 -4.670 -0.292 1.204
H18 -3.833 0.035 2.737
H19 -3.215 1.702 0.952
H20 -1.635 2.438 -0.657
H21 -0.919 -0.544 -1.048
H22 0.174 0.292 -3.125
H23 -0.227 2.007 -2.652
H24 1.080 1.742 -0.550
H25 1.440 -1.152 -1.512
H26 1.837 -1.556 0.911
H27 2.317 0.141 1.113
H28 4.584 -0.628 0.382
H29 3.841 -1.947 -0.540
H30 3.533 1.041 -1.154
H31 3.594 -0.250 -2.370

CC(C)O (2-propanol):

Angles: C1–C2–C3 112°, C1–C2–O4 106°, C3–C2–O4 111°

atom x y z
C1 0.298 0.844 1.049
C2 0.045 -0.398 0.225
C3 0.111 -0.114 -1.265
O4 -1.248 -0.868 0.598
H5 1.289 1.245 0.843
H6 -0.444 1.604 0.806
H7 0.224 0.617 2.111
H8 0.792 -1.157 0.481
H9 1.101 0.244 -1.545
H10 -0.625 0.644 -1.530
H11 -0.097 -1.015 -1.844
H12 -1.447 -1.646 0.073